# Calculated effects of one substituent (gas phase, 298.15 K, ±0.02 eV)

## Bond dissociation enthalpy

| substituent | molecule | product | bond dissociation enthalpy (eV) |
| --- | --- | --- | --- |
| carboxy | NC(C(=O)O)C(=O)OCC1CC1 | NC([C]=O)C(=O)O + [O]CC1CC1 | 4.378 |
| methylthio | CSC(N)C(=O)OCC1CC1 | CSC(N)[C]=O + [O]CC1CC1 | 4.360 |
| amino | NC(N)C(=O)OCC1CC1 | NC(N)[C]=O + [O]CC1CC1 | 4.300 |
| dimethylamino | CN(C)C(N)C(=O)OCC1CC1 | CN(C)C(N)[C]=O + [O]CC1CC1 | 4.310 |
| aminomethyl | NCC(N)C(=O)OCC1CC1 | NCC(N)[C]=O + [O]CC1CC1 | 4.293 |
| vinyl | C=CC(N)C(=O)OCC1CC1 | C=CC(N)[C]=O + [O]CC1CC1 | 4.310 |
| phenyl | NC(C(=O)OCC1CC1)c1ccccc1 | NC([C]=O)c1ccccc1 + [O]CC1CC1 | 4.358 |
| isopropyl | CC(C)C(N)C(=O)OCC1CC1 | CC(C)C(N)[C]=O + [O]CC1CC1 | 4.308 |
| formyl | NC(C=O)C(=O)OCC1CC1 | NC([C]=O)C=O + [O]CC1CC1 | 4.370 |
| bromo | NC(Br)C(=O)OCC1CC1 | NC(Br)[C]=O + [O]CC1CC1 | 4.428 |
| fluoro | NC(F)C(=O)OCC1CC1 | NC(F)[C]=O + [O]CC1CC1 | 4.361 |
| mercapto | NC(S)C(=O)OCC1CC1 | NC(S)[C]=O + [O]CC1CC1 | 4.335 |
| methoxy | COC(N)C(=O)OCC1CC1 | COC(N)[C]=O + [O]CC1CC1 | 4.308 |
| hydroxy | NC(O)C(=O)OCC1CC1 | NC(O)[C]=O + [O]CC1CC1 | 4.409 |
| cyclopropyl | NC(C(=O)OCC1CC1)C1CC1 | NC([C]=O)C1CC1 + [O]CC1CC1 | 4.330 |
| nitro | NC(C(=O)OCC1CC1)[N+](=O)[O-] | NC([C]=O)[N+](=O)[O-] + [O]CC1CC1 | 4.445 |
| acetamido | CC(=O)NC(N)C(=O)OCC1CC1 | CC(=O)NC(N)[C]=O + [O]CC1CC1 | 4.400 |
| acetyl | CC(=O)C(N)C(=O)OCC1CC1 | CC(=O)C(N)[C]=O + [O]CC1CC1 | 4.362 |
| cyano | N#CC(N)C(=O)OCC1CC1 | N#CC(N)[C]=O + [O]CC1CC1 | 4.395 |
| benzyl | NC(Cc1ccccc1)C(=O)OCC1CC1 | NC([C]=O)Cc1ccccc1 + [O]CC1CC1 | 4.333 |

| substituent | molecule | product | bond dissociation enthalpy (eV) |
| --- | --- | --- | --- |
| isopropyl | C#CCCOCC(C)C | C#CCC[O] + [CH2]C(C)C | 3.755 |
| carboxy | C#CCCOCC(=O)O | C#CCC[O] + [CH2]C(=O)O | 3.440 |
| formyl | C#CCCOCC=O | C#CCC[O] + [CH2]C=O | 3.319 |
| dimethylamino | C#CCCOCN(C)C | C#CCC[O] + [CH2]N(C)C | 3.533 |
| methoxy | C#CCCOCOC | C#CCC[O] + [CH2]OC | 3.846 |
| acetamido | C#CCCOCNC(C)=O | C#CCC[O] + [CH2]NC(C)=O | 3.585 |
| H | C#CCCOC | C#CCC[O] + [CH3] | 3.632 |

## Reduction of the peroxide with hydrogen with [H][H]

| substituent | molecule | product | reaction enthalpy (eV) |
| --- | --- | --- | --- |
| hydroxymethyl | CC(=O)OOC(=O)CCO | CC(=O)O + O=C(O)CCO | -3.435 |
| tert-butyl | CC(=O)OOC(=O)CC(C)(C)C | CC(=O)O + CC(C)(C)CC(=O)O | -3.403 |
| 4-aminophenyl | CC(=O)OOC(=O)Cc1ccc(N)cc1 | CC(=O)O + Nc1ccc(CC(=O)O)cc1 | -3.443 |
| aminomethyl | CC(=O)OOC(=O)CCN | CC(=O)O + NCCC(=O)O | -3.457 |
| allyl | C=CCCC(=O)OOC(C)=O | C=CCCC(=O)O + CC(=O)O | -3.446 |
| formyl | CC(=O)OOC(=O)CC=O | CC(=O)O + O=CCC(=O)O | -3.468 |
| methyl | CCC(=O)OOC(C)=O | CC(=O)O + CCC(=O)O | -3.458 |
| difluoromethyl | CC(=O)OOC(=O)CC(F)F | CC(=O)O + O=C(O)CC(F)F | -3.476 |
| H | CC(=O)OOC(C)=O | CC(=O)O + CC(=O)O | -3.461 |
| cyano | CC(=O)OOC(=O)CC#N | CC(=O)O + N#CCC(=O)O | -3.503 |
| phenoxy | CC(=O)OOC(=O)COc1ccccc1 | CC(=O)O + O=C(O)COc1ccccc1 | -3.473 |
| trimethylsilyl | CC(=O)OOC(=O)C[Si](C)(C)C | CC(=O)O + C[Si](C)(C)CC(=O)O | -3.367 |
| cyanomethyl | CC(=O)OOC(=O)CCC#N | CC(=O)O + N#CCCC(=O)O | -3.485 |
| nitro | CC(=O)OOC(=O)C[N+](=O)[O-] | CC(=O)O + O=C(O)C[N+](=O)[O-] | -3.524 |
| phenyl | CC(=O)OOC(=O)Cc1ccccc1 | CC(=O)O + O=C(O)Cc1ccccc1 | -3.445 |
| 4-fluorophenyl | CC(=O)OOC(=O)Cc1ccc(F)cc1 | CC(=O)O + O=C(O)Cc1ccc(F)cc1 | -3.441 |
| vinyl | C=CCC(=O)OOC(C)=O | C=CCC(=O)O + CC(=O)O | -3.455 |
| methylsulfinyl | CC(=O)OOC(=O)CS(C)=O | CC(=O)O + CS(=O)CC(=O)O | -3.548 |
| methoxymethyl | COCCC(=O)OOC(C)=O | CC(=O)O + COCCC(=O)O | -3.445 |
| ethyl | CCCC(=O)OOC(C)=O | CC(=O)O + CCCC(=O)O | -3.436 |